Computed enthalpies of isomers (isolated molecules, 298.15 K):

**C5H9BrN2O (±0.19 kcal/mol)**

| isomer | ΔH relative to the lowest isomer listed (kcal/mol) |
| --- | --- |
| CC(=O)NC/N=C/CBr | 0.0 |
| CC(=O)NC/N=C\CBr | 2.7 |

**C10H18N2 (±0.5 kcal/mol)**

| isomer | ΔH relative to the lowest isomer listed (kcal/mol) |
| --- | --- |
| C=C[C@H](N/C=C/C(=C)C)N(C)C | 48.1 |
| C1CC[C@]23NCN[C@H]2CC[C@@H]3C1 | 0.0 |
| C[C@H]1[C@H](C)[C@@H](N(C)C)C[C@@H]1C#N | 10.0 |
| C1CC[C@]23NCC[C@H]2NC[C@@H]3C1 | 1.9 |
| CN(C)[C@@H]1CC[C@@H](CC#N)CC1 | 8.7 |
| C1CC[C@H]2NCC[C@]23NC[C@@H]3C1 | 22.3 |

**C10H11N3O (±0.6 kcal/mol)**

| isomer | ΔH relative to the lowest isomer listed (kcal/mol) |
| --- | --- |
| NCc1cccc2cc(C(N)=O)[nH]c12 | 0.0 |
| CC(=O)Nc1cccc(NCC#N)c1 | 21.6 |
| N#Cc1cccc(NC(=O)CCN)c1 | 15.2 |
| CC(=O)NCNc1cccc(C#N)c1 | 16.6 |
| CC(=O)Nc1cccc2cc(N)[nH]c12 | 2.2 |

**C10H10F2OS (±0.2 kcal/mol)**

| isomer | ΔH relative to the lowest isomer listed (kcal/mol) |
| --- | --- |
| C[S@](=O)/C=C/c1cccc(C(F)F)c1 | 0.0 |
| C[S@](=O)/C=C\c1cccc(C(F)F)c1 | 3.6 |